# Bond dissociation enthalpies of C#CC1CCC(C=C)C1 (computed, isolated molecules, 298.15 K, machine-learned potential, ±0.02 eV)

bond: radicals formed; bond dissociation enthalpy (eV)
- C-H: C#CC1CC[C](C=C)C1 + [H]; 3.511
- C-H: C#C[C]1CCC(C=C)C1 + [H]; 3.691
- C-H: C#CC1C[CH]C(C=C)C1 + [H]; 4.196
- C-C: C#CC1C[CH]CC1 + [CH]=C; 4.205
- C-H: C#CC1[CH]CC(C=C)C1 + [H]; 4.211
- C-H: C#CC1[CH]C(C=C)CC1 + [H]; 4.239
- C-H: C#CC1CCC([C]=C)C1 + [H]; 4.677
- C-H: [CH]=CC1CCC(C#C)C1 + [H]; 4.823
- C-C: [C]#C + C=CC1C[CH]CC1; 5.261
- C-H: [C]#CC1CCC(C=C)C1 + [H]; 5.768